Computed geometry and vibrations (isolated molecules, Å, at the energy minimum)

**CN(C)[C@H]1N[C@H]2CCN[C@@]2(NC(=O)c2ccccc2)CS1, C15H22N4OS**

Harmonic vibrations (cm^-1): 23, 32, 43, 74, 85, 101, 136, 141, 167, 191, 199, 235, 240, 258, 264, 284, 313, 330, 358, 392, 400, 411, 414, 428, 464, 495, 508, 515, 559, 615, 625, 627, 647, 659, 698, 702, 724, 763, 786, 815, 826, 864, 868, 879, 888, 900, 925, 949, 964, 996, 1005, 1012, 1016, 1024, 1049, 1058, 1070, 1082, 1094, 1100, 1121, 1148, 1154, 1165, 1175, 1179, 1189, 1196, 1198, 1216, 1227, 1245, 1263, 1270, 1289, 1302, 1313, 1329, 1330, 1341, 1351, 1371, 1385, 1406, 1435, 1439, 1463, 1467, 1476, 1480, 1487, 1490, 1501, 1514, 1515, 1527, 1528, 1541, 1629, 1652, 1716, 2949, 2970, 2976, 2982, 2986, 3062, 3080, 3088, 3093, 3103, 3122, 3126, 3150, 3155, 3178, 3187, 3197, 3206, 3214, 3532, 3542, 3615
Zero-point energy: 229.9 kcal/mol
Entropy at 298.15 K (vibrations below 60 cm^-1 counted as 60): 592.0 J/(mol K)
Rotational constants (GHz): 0.519, 0.161, 0.143

43
CN(C)[C@H]1N[C@H]2CCN[C@@]2(NC(=O)c2ccccc2)CS1
H 1.73 1.85 -0.45
S 0.58 1.21 1.58
H -1.55 3.62 3.20
H -1.16 2.25 -2.80
H 0.93 4.24 -0.08
H -1.63 -3.04 -0.02
H -2.43 1.02 -2.65
N -0.00 -1.06 -0.57
H 2.18 0.23 0.13
C -0.57 3.98 2.88
H -0.69 -1.15 0.16
C 0.90 -2.07 -0.65
N -0.77 2.44 -0.41
C -1.38 1.24 -2.47
H -1.48 3.10 -0.70
H 1.69 3.86 1.48
H -0.50 5.04 3.13
C -0.68 2.48 1.03
H -1.76 0.57 -0.43
H 0.88 5.42 1.23
H -0.33 -6.73 1.70
H -2.15 -5.18 1.08
H 2.02 -6.14 1.20
C -0.43 0.27 -3.17
C -0.82 -3.71 0.26
N 0.77 0.38 -2.36
H -1.60 2.15 1.53
C 1.23 -5.46 0.94
H 1.47 -0.33 -2.54
C 1.35 0.92 -0.03
C 0.84 4.36 0.99
C 1.52 -4.26 0.32
C 0.50 -3.37 -0.01
H 0.21 3.45 3.44
H 2.54 -3.98 0.09
C -0.10 -5.79 1.22
N -0.43 3.83 1.45
H -0.22 0.55 -4.20
O 1.98 -1.96 -1.23
C -1.00 1.13 -0.99
H -0.85 -0.75 -3.17
C -1.12 -4.92 0.88
C 0.33 0.31 -0.98

**CN(C)[C@H]1N[C@@H]2CCN[C@]2(NC(=O)c2ccccc2)CS1, C15H22N4OS**

Harmonic vibrations (cm^-1): 22, 34, 44, 53, 77, 80, 104, 147, 162, 178, 209, 215, 228, 242, 271, 291, 306, 352, 366, 374, 376, 409, 416, 420, 466, 477, 485, 506, 525, 586, 614, 625, 670, 700, 703, 708, 723, 755, 773, 815, 824, 833, 860, 865, 883, 900, 918, 949, 955, 996, 998, 1013, 1017, 1039, 1048, 1066, 1070, 1087, 1091, 1103, 1123, 1135, 1147, 1156, 1174, 1176, 1186, 1204, 1211, 1222, 1243, 1246, 1268, 1279, 1294, 1308, 1323, 1324, 1333, 1340, 1347, 1356, 1381, 1424, 1440, 1462, 1472, 1473, 1481, 1493, 1498, 1502, 1506, 1510, 1522, 1525, 1531, 1560, 1629, 1652, 1715, 2928, 2950, 2956, 3029, 3056, 3068, 3077, 3095, 3095, 3099, 3123, 3126, 3144, 3168, 3170, 3186, 3197, 3207, 3213, 3517, 3566, 3620
Zero-point energy: 229.8 kcal/mol
Entropy at 298.15 K (vibrations below 60 cm^-1 counted as 60): 601.2 J/(mol K)
Rotational constants (GHz): 0.441, 0.182, 0.149

43
CN(C)[C@H]1N[C@@H]2CCN[C@]2(NC(=O)c2ccccc2)CS1
H 0.64 -0.57 -1.47
C -3.10 -1.04 2.97
H 6.47 -0.56 -1.35
N -0.29 2.52 -1.39
H 1.79 -2.07 -0.85
H -4.09 -3.10 1.85
H -2.29 -0.47 3.41
C -1.55 0.47 -1.56
S -1.94 -1.16 -0.90
C -0.62 1.32 0.65
H 0.35 1.52 1.10
H 4.65 1.10 -1.03
H -3.10 0.25 0.64
O 2.36 1.80 -0.33
N -2.71 -1.57 1.67
H 5.92 -2.98 -1.41
H -3.50 -2.86 0.21
H -1.42 3.05 1.71
C 5.14 -2.25 -1.28
H -4.68 -1.73 0.89
C 5.44 -0.89 -1.25
C 2.07 0.70 -0.77
C 2.80 -1.73 -0.99
N -1.17 0.18 1.37
H -2.45 2.45 0.41
H -3.35 -1.87 3.62
H 3.58 -3.72 -1.16
C -1.42 2.61 0.71
H 0.22 3.89 0.16
C 3.11 -0.36 -0.96
H -2.42 1.11 -1.49
H -0.45 -0.52 1.54
C -2.30 -0.49 0.79
C 4.43 0.05 -1.08
C 3.82 -2.66 -1.15
N 0.81 0.36 -1.14
C -3.81 -2.35 1.12
C -0.37 1.15 -0.86
H -1.31 0.36 -2.62
C -0.67 3.46 -0.31
H -1.27 4.27 -0.71
H 0.67 2.70 -1.67
H -3.99 -0.38 2.89

**CN(C)[C@H]1NC[C@H](NN)N1, C5H15N5**

Harmonic vibrations (cm^-1): 54, 101, 142, 156, 208, 231, 245, 275, 357, 368, 386, 437, 457, 517, 595, 658, 698, 817, 846, 885, 910, 939, 971, 989, 1030, 1060, 1070, 1084, 1105, 1128, 1136, 1166, 1182, 1197, 1250, 1273, 1308, 1323, 1328, 1337, 1350, 1372, 1394, 1437, 1445, 1464, 1487, 1491, 1505, 1506, 1509, 1521, 1526, 1671, 2921, 2959, 2963, 3054, 3069, 3096, 3098, 3133, 3155, 3159, 3436, 3473, 3486, 3515, 3562
Zero-point energy: 142.9 kcal/mol
Entropy at 298.15 K (vibrations below 60 cm^-1 counted as 60): 417.3 J/(mol K)
Rotational constants (GHz): 2.421, 0.844, 0.676

25
CN(C)[C@H]1NC[C@H](NN)N1
N -0.95 -1.53 0.16
C -2.38 -1.60 0.45
N 2.50 1.82 -1.58
H -2.98 -1.09 -0.32
H 0.37 -2.17 -1.34
H -2.60 -1.15 1.41
C 0.17 1.64 1.36
H 1.36 -0.84 0.44
H 0.71 2.44 -1.03
H 2.28 1.08 1.00
H -0.48 -0.13 2.12
H -1.23 -1.73 -1.94
N 1.58 2.22 -0.56
H 2.42 0.82 -1.71
H -0.32 2.51 0.92
N -0.77 0.52 1.39
H 0.49 1.91 2.36
H -1.00 0.41 -0.67
H -1.00 -3.24 -1.04
H 3.43 2.02 -1.24
C -0.69 -2.20 -1.11
C -0.50 -0.17 0.13
C 1.35 1.21 0.45
N 0.94 -0.10 -0.11
H -2.68 -2.65 0.47

**CN(C)[C@H]1NC[C@@H](NN)N1, C5H15N5**

Harmonic vibrations (cm^-1): 40, 94, 131, 164, 200, 236, 250, 262, 313, 336, 370, 428, 440, 550, 574, 619, 719, 815, 857, 881, 886, 920, 946, 1009, 1030, 1052, 1070, 1075, 1111, 1122, 1128, 1136, 1182, 1200, 1243, 1282, 1303, 1323, 1332, 1342, 1355, 1384, 1415, 1426, 1438, 1462, 1481, 1492, 1506, 1508, 1509, 1515, 1531, 1654, 2948, 2982, 2987, 3061, 3079, 3080, 3082, 3122, 3129, 3141, 3416, 3454, 3497, 3566, 3588
Zero-point energy: 142.6 kcal/mol
Entropy at 298.15 K (vibrations below 60 cm^-1 counted as 60): 420.5 J/(mol K)
Rotational constants (GHz): 2.564, 0.820, 0.713

25
CN(C)[C@H]1NC[C@@H](NN)N1
H -0.98 -2.17 2.18
H -1.00 0.89 -1.47
H -0.67 -3.77 2.00
H 0.83 -2.24 0.89
N -0.96 -2.93 1.51
H 1.12 2.92 -1.08
C 0.67 1.71 1.30
H -1.94 -0.34 0.30
C -0.37 0.63 -0.62
H 0.05 3.88 -0.05
H 1.32 -1.97 -1.52
H 0.54 2.58 1.94
H -1.44 -2.22 -0.89
H 0.01 -1.30 -2.49
H -0.60 3.07 -1.48
C -0.57 -1.72 -0.45
N -0.00 -2.67 0.48
H 1.54 0.02 -0.41
N -0.22 1.83 0.16
N 0.87 0.07 -1.16
N -0.94 -0.45 0.18
H 0.43 0.82 1.86
C 0.47 -1.30 -1.50
H 1.73 1.68 1.00
C 0.11 2.98 -0.66